**Vibrations, calculated (isolated molecules, harmonic)**

C[C@@H]1CCC[C@H]1C(F)F, C7H12F2:

Frequencies (harmonic, cm-1): 44, 84, 166, 210, 244, 276, 312, 375, 460, 480, 544, 568, 637, 834, 862, 887, 932, 936, 982, 1008, 1027, 1062, 1083, 1110, 1135, 1147, 1180, 1222, 1231, 1269, 1281, 1306, 1320, 1342, 1351, 1369, 1386, 1393, 1416, 1447, 1496, 1499, 1505, 1511, 1517, 3006, 3028, 3033, 3040, 3056, 3066, 3077, 3098, 3101, 3105, 3114, 3124
Zero-point energy: 480.3 kJ/mol
Entropy at 298.15 K (vibrations below 60 cm^-1 counted as 60): 389.0 J/(mol K)
Rotational constants (GHz): 2.259, 1.316, 0.922

CO/C(CCC#N)=N/CCl, C6H9ClN2O:

Frequencies (harmonic, cm-1): 44, 74, 95, 100, 130, 171, 195, 225, 278, 316, 364, 393, 482, 526, 645, 697, 722, 774, 834, 957, 994, 1009, 1049, 1086, 1130, 1185, 1208, 1224, 1241, 1291, 1315, 1327, 1362, 1389, 1480, 1485, 1492, 1494, 1508, 1523, 1716, 2299, 3064, 3072, 3073, 3084, 3125, 3147, 3149, 3168, 3179
Zero-point energy: 394.1 kJ/mol
Entropy at 298.15 K (vibrations below 60 cm^-1 counted as 60): 441.4 J/(mol K)
Rotational constants (GHz): 1.148, 0.827, 0.521

CO/C(CCC#N)=N\CCl, C6H9ClN2O:

Frequencies (harmonic, cm-1): 42, 50, 66, 104, 111, 134, 203, 206, 255, 323, 369, 393, 485, 538, 595, 657, 748, 794, 815, 950, 995, 1039, 1072, 1100, 1132, 1177, 1190, 1201, 1251, 1261, 1317, 1327, 1334, 1426, 1471, 1480, 1490, 1511, 1512, 1516, 1721, 2299, 3048, 3054, 3089, 3092, 3094, 3130, 3142, 3172, 3172
Zero-point energy: 392.7 kJ/mol
Entropy at 298.15 K (vibrations below 60 cm^-1 counted as 60): 450.4 J/(mol K)
Rotational constants (GHz): 1.916, 0.525, 0.443

C1C[C@@H]2N[C@H]3COCS[C@@H]3[C@@H]2CO1, C9H15NO2S:

Frequencies (harmonic, cm-1): 71, 112, 154, 188, 198, 283, 313, 352, 358, 379, 406, 429, 461, 495, 502, 596, 675, 708, 717, 735, 808, 854, 881, 910, 924, 942, 972, 982, 998, 1029, 1049, 1068, 1076, 1112, 1137, 1150, 1161, 1168, 1184, 1212, 1243, 1263, 1273, 1281, 1294, 1313, 1326, 1336, 1344, 1351, 1360, 1372, 1390, 1391, 1415, 1418, 1436, 1456, 1476, 1482, 1500, 1506, 1510, 2970, 3001, 3004, 3007, 3011, 3022, 3027, 3040, 3076, 3089, 3110, 3112, 3117, 3140, 3548
Zero-point energy: 638.6 kJ/mol
Entropy at 298.15 K (vibrations below 60 cm^-1 counted as 60): 424.8 J/(mol K)
Rotational constants (GHz): 1.486, 0.508, 0.425